## Computed enthalpies of isomers (gas phase, 298.15 K, machine-learned potential, ±0.011 eV)

### C4H9NO2

{"isomer": "CCOCC(N)=O", "relative_enthalpy_ev": 0.000}
{"isomer": "CNCOC(C)=O", "relative_enthalpy_ev": 0.004}
{"isomer": "CC1(N)OCCO1", "relative_enthalpy_ev": 0.432}
{"isomer": "NC[C@H](O)CC=O", "relative_enthalpy_ev": 0.525}
{"isomer": "CC(=O)COCN", "relative_enthalpy_ev": 0.687}
{"isomer": "NC[C@H]1COCO1", "relative_enthalpy_ev": 1.025}

### C6H6O

{"isomer": "C#CC(=C)/C=C\\O", "relative_enthalpy_ev": 0.000}
{"isomer": "C#CC(=C)/C=C/O", "relative_enthalpy_ev": 0.061}